Geometry (calculated, gas phase, Å, at the energy minimum)

28
C12H14NP
H 1.2136 -2.5056 -3.8232
C 0.9324 -0.9856 -0.2640
H -0.2775 -0.4063 -4.5197
C 0.8623 -0.4266 1.0922
H -2.0497 0.0251 3.6176
H 2.7985 -3.1871 -2.0582
H -0.7477 0.1003 -1.0593
C 0.1318 -1.1523 -2.5466
C 0.2051 2.9538 2.9165
H 1.2084 3.1934 2.5685
C -0.8298 -0.7779 -3.6557
C 1.9222 -1.9214 -0.5616
H 2.6166 -2.2214 0.2118
C 2.0251 -2.4650 -1.8385
C 0.0608 0.5652 1.5065
C -1.7368 1.0659 3.5537
H 0.0321 3.4875 3.8511
H 1.5416 -0.8702 1.8138
H -0.6243 1.0443 0.8097
H -0.5212 3.2945 2.1771
N -2.5620 1.0481 -2.9405
H -1.3813 -1.6593 -3.9857
P 0.0718 1.1450 3.2243
H -1.9488 1.5449 4.5092
C 0.0359 -0.6132 -1.2745
C -1.8015 0.2419 -3.2678
H -2.3130 1.5647 2.7729
C 1.1354 -2.0826 -2.8299

Structure: CP(C)/C=C/c1cccc(CC#N)c1

12
C3H5ClO3
C 0.1429 -0.7642 0.3399
O 0.2447 -2.0272 -0.1612
H -1.3525 -0.1655 -1.0818
O 1.3421 -0.3848 0.8773
C -0.3744 1.6046 -0.3979
C -0.3596 0.1462 -0.7629
H 0.6652 -2.5729 0.5117
O 0.2336 2.0828 0.5326
H -0.9666 2.2534 -1.0609
H 1.2502 0.5441 1.1415
H 0.3119 0.0298 -1.6192
Cl -1.1375 -0.7462 1.6808

Structure: O=CCC(O)(O)Cl

25
C11H9NO3S
H -3.2872 1.6028 1.1351
H 1.0137 -2.3455 -3.3607
S -1.1324 3.6134 1.1089
C -1.3267 2.0596 0.3949
H -0.3920 0.9626 -1.2013
C 1.0186 -2.2386 -0.1933
C 1.2757 -2.5309 -2.3357
H 2.6216 -3.5589 0.4593
C 0.4216 -1.6858 0.9941
C 0.3900 3.0108 -0.8485
N -0.5700 -0.8826 0.9080
C -1.9136 0.4827 2.2339
C -2.3497 1.0948 0.9213
O 0.5332 -1.8732 -1.4096
H -2.5170 0.3200 0.1792
C 2.2200 -3.3035 -1.7431
O -0.9526 -0.4961 2.2063
H 0.6019 4.9893 0.0914
O -2.3243 0.8122 3.3075
H 1.1485 3.0680 -1.6136
C 2.0545 -3.1132 -0.3387
C 0.1277 4.0250 0.0270
C -0.4445 1.8798 -0.6344
H 2.9400 -3.9263 -2.2418
H 0.8430 -1.9663 1.9539

Structure: O=C(Cc1cccs1)O/N=C/c1ccco1

25
C11H9NO3S
H 0.0872 2.9174 -1.6385
C -0.1403 -2.8951 0.1630
O 2.0558 -2.9196 0.5557
H 3.7479 -1.0985 0.6573
H -1.7068 1.1835 -2.1897
N 2.7907 0.5886 0.2581
H -3.5447 -0.2877 -1.0015
O 1.4904 1.0330 -0.0785
H -1.1520 -3.2324 0.0268
C 0.9372 -3.6702 0.4498
H -0.1582 3.8073 -0.1468
C -2.8497 0.3521 -0.4805
C 2.7773 -0.6845 0.4162
C 0.0150 2.8133 -0.5545
C 1.6841 -1.6195 0.3276
S -1.6110 1.5884 1.3772
C 1.3902 2.3944 -0.0687
H -0.2246 -0.6689 -0.1276
H 1.0647 -4.7259 0.6027
C 0.3409 -1.5572 0.0828
C -1.8613 1.1500 -1.1213
C -1.1082 1.8777 -0.2420
H -3.4556 0.0128 1.6079
O 2.2558 3.1512 0.2469
C -2.8248 0.4894 0.8773

Structure: O=C(Cc1cccs1)O/N=C\c1ccco1